Bond dissociation enthalpies of CS(=O)(=O)c1cc2ccc([N+](=O)[O-])cc2o1 (calculated, isolated molecules, 298.15 K, from a machine-learned potential, ±3 kJ/mol)

{"bond": "C-H", "radicals_formed": "CS(=O)(=O)c1[c]c2ccc([N+](=O)[O-])cc2o1 + hydrogen atom, [H]", "bond_dissociation_enthalpy_kj_per_mol": 512.0}
{"bond": "C-H", "radicals_formed": "CS(=O)(=O)c1cc2ccc([N+](=O)[O-])[c]c2o1 + hydrogen atom, [H]", "bond_dissociation_enthalpy_kj_per_mol": 495.5}
{"bond": "C-H", "radicals_formed": "CS(=O)(=O)c1cc2c[c]c([N+](=O)[O-])cc2o1 + hydrogen atom, [H]", "bond_dissociation_enthalpy_kj_per_mol": 486.0}
{"bond": "C-H", "radicals_formed": "CS(=O)(=O)c1cc2[c]cc([N+](=O)[O-])cc2o1 + hydrogen atom, [H]", "bond_dissociation_enthalpy_kj_per_mol": 479.9}
{"bond": "C-H", "radicals_formed": "[CH2]S(=O)(=O)c1cc2ccc([N+](=O)[O-])cc2o1 + hydrogen atom, [H]", "bond_dissociation_enthalpy_kj_per_mol": 436.8}
{"bond": "C-S", "radicals_formed": "C[S](=O)=O + O=[N+]([O-])c1ccc2c[c]oc2c1", "bond_dissociation_enthalpy_kj_per_mol": 353.2}
{"bond": "C-S", "radicals_formed": "methyl radical, [CH3] + O=[N+]([O-])c1ccc2cc([S](=O)=O)oc2c1", "bond_dissociation_enthalpy_kj_per_mol": 310.0}
{"bond": "C-N", "radicals_formed": "CS(=O)(=O)c1cc2cc[c]cc2o1 + O=[N+][O-]", "bond_dissociation_enthalpy_kj_per_mol": 303.8}